# Bonds broken and formed (computed, gas phase, 298.15 K, bond dissociation enthalpies in kJ/mol, from a machine-learned potential, ±2 kJ/mol)

CC(=O)CCCC#N + hydrogen sulfide (S) -> CC(=O)CCCS + hydrogen cyanide (C#N): ΔH 49 kJ/mol
  broken: C-C in CC(=O)CCCC#N 513, S-H in hydrogen sulfide (S) 380
  formed: C-S in CC(=O)CCCS 316, C-H in hydrogen cyanide (C#N) 528

CC(=O)CCCC1CC1 + chloromethane (CCl) -> CC(=O)CC(C)CC1CC1 + hydrogen chloride (Cl): ΔH -37 kJ/mol
  broken: C-H in CC(=O)CCCC1CC1 414, C-Cl in chloromethane (CCl) 350
  formed: C-C in CC(=O)CC(C)CC1CC1 370, H-Cl in hydrogen chloride (Cl) 431